Conformers (calculated, isolated molecules, atoms numbered as in the SMILES, hydrogens last, ±0.004 eV)

Cl[C@@H](CCOc1ccccc1)c1cccs1:

conformer: shape | relative energy (eV)
1: Cl1-C2-C3-C4 179°; C2-C3-C4-O5 58°; C3-C4-O5-C6 -173°; C4-O5-C6-C7 177°; Cl1-C2-C12-C13 129° | 0.000
2: Cl1-C2-C3-C4 178°; C2-C3-C4-O5 57°; C3-C4-O5-C6 -172°; C4-O5-C6-C7 174°; Cl1-C2-C12-C13 131° | 0.001
3: Cl1-C2-C3-C4 -65°; C2-C3-C4-O5 -61°; C3-C4-O5-C6 -180°; C4-O5-C6-C7 180°; Cl1-C2-C12-C13 112° | 0.022
4: Cl1-C2-C3-C4 179°; C2-C3-C4-O5 58°; C3-C4-O5-C6 -175°; C4-O5-C6-C7 -1°; Cl1-C2-C12-C13 -51° | 0.029
5: Cl1-C2-C3-C4 -178°; C2-C3-C4-O5 55°; C3-C4-O5-C6 78°; C4-O5-C6-C7 -178°; Cl1-C2-C12-C13 119° | 0.067

CN(C)[C@@H](CN)CO:

1: C1-N2-C4-C5 -165°; N2-C4-C5-N6 58°; C4-C5-N6-H18 -179°; N2-C4-C7-O8 -54°; C4-C7-O8-H22 -43°; hydrogen bond O8-H···N6 1.98 Å | 0.000
2: C1-N2-C4-C5 41°; N2-C4-C5-N6 55°; C4-C5-N6-H18 54°; N2-C4-C7-O8 -48°; C4-C7-O8-H22 31°; hydrogen bond N6-H···O8 2.25 Å; hydrogen bond O8-H···N2 2.09 Å | 0.071
3: C1-N2-C4-C5 49°; N2-C4-C5-N6 170°; C4-C5-N6-H18 163°; N2-C4-C7-O8 -58°; C4-C7-O8-H22 40°; hydrogen bond O8-H···N2 2.27 Å | 0.091
4: C1-N2-C4-C5 51°; N2-C4-C5-N6 56°; C4-C5-N6-H18 -60°; N2-C4-C7-O8 -47°; C4-C7-O8-H22 28°; hydrogen bond O8-H···N2 2.14 Å | 0.096
5: C1-N2-C4-C5 -54°; N2-C4-C5-N6 -170°; C4-C5-N6-H18 69°; N2-C4-C7-O8 163°; C4-C7-O8-H22 48°; hydrogen bond O8-H···N6 1.99 Å | 0.113

C=Cc1ccc(C(C)=O)o1:

1: C1-C2-C3-C4 180°; C5-C6-C7-C8 180° | 0.000
2: C1-C2-C3-C4 180°; C5-C6-C7-C8 0° | 0.047
3: C1-C2-C3-C4 0°; C5-C6-C7-C8 -180° | 0.050
4: C1-C2-C3-C4 0°; C5-C6-C7-C8 0° | 0.101

O=C(Oc1cncnc1)[C@@H]1CC[C@@H]2CNC[C@H]2C1:

1: O1-C2-O3-C4 2°; C2-O3-C4-C5 126°; O1-C2-C10-C11 -7°; C2 on C10 axial; C14 on C13 equatorial; C16 on C17 equatorial | 0.000
2: O1-C2-O3-C4 0°; C2-O3-C4-C5 120°; O1-C2-C10-C11 130°; C2 on C10 axial; C14 on C13 equatorial; C16 on C17 equatorial | 0.011
3: O1-C2-O3-C4 -1°; C2-O3-C4-C5 -124°; O1-C2-C10-C11 135°; C2 on C10 axial; C14 on C13 equatorial; C16 on C17 equatorial | 0.013
4: O1-C2-O3-C4 1°; C2-O3-C4-C5 -124°; O1-C2-C10-C11 133°; C2 on C10 axial; C14 on C13 equatorial; C16 on C17 equatorial | 0.014
5: O1-C2-O3-C4 -2°; C2-O3-C4-C5 60°; O1-C2-C10-C11 92° | 0.214

O=C(Oc1cncnc1)[C@@H]1CC[C@H]2CNC[C@@H]2C1:

1: O1-C2-O3-C4 -1°; C2-O3-C4-C5 -54°; O1-C2-C10-C11 107°; C2 on C10 equatorial; C14 on C13 equatorial; C16 on C17 equatorial | 0.000
2: O1-C2-O3-C4 1°; C2-O3-C4-C5 -132°; O1-C2-C10-C11 12°; C2 on C10 equatorial; C14 on C13 equatorial; C16 on C17 equatorial | 0.004
3: O1-C2-O3-C4 -1°; C2-O3-C4-C5 75°; O1-C2-C10-C11 112°; C2 on C10 equatorial; C14 on C13 equatorial; C16 on C17 equatorial | 0.009
4: O1-C2-O3-C4 0°; C2-O3-C4-C5 -127°; O1-C2-C10-C11 -113°; C2 on C10 equatorial; C14 on C13 equatorial; C16 on C17 equatorial | 0.026
5: O1-C2-O3-C4 1°; C2-O3-C4-C5 -129°; O1-C2-C10-C11 -109°; C2 on C10 equatorial; C14 on C13 equatorial; C16 on C17 equatorial | 0.029

O=C(Oc1cncnc1)[C@@H]1CC[C@H]2CNC[C@H]2C1:

1: O1-C2-O3-C4 -2°; C2-O3-C4-C5 -128°; O1-C2-C10-C11 101°; C2 on C10 equatorial; C14 on C13 equatorial; C16 on C17 axial | 0.000
2: O1-C2-O3-C4 -1°; C2-O3-C4-C5 122°; O1-C2-C10-C11 -132°; C2 on C10 equatorial; C14 on C13 equatorial; C16 on C17 axial | 0.029
3: O1-C2-O3-C4 -1°; C2-O3-C4-C5 -129°; O1-C2-C10-C11 -135°; C2 on C10 equatorial; C14 on C13 equatorial; C16 on C17 axial | 0.030
4: O1-C2-O3-C4 1°; C2-O3-C4-C5 125°; O1-C2-C10-C11 177°; C2 on C10 equatorial; C14 on C13 equatorial; C16 on C17 axial | 0.056
5: O1-C2-O3-C4 3°; C2-O3-C4-C5 55°; O1-C2-C10-C11 25° | 0.067